Conformers of N#CC[C@@H](N)CC1CC1, computed (gas phase, atoms numbered as in the SMILES, hydrogens last, ±0.1 kcal/mol):

| conformer | shape | relative energy (kcal/mol) |
| --- | --- | --- |
| 1 | C2-C3-C4-N5 -61°; C3-C4-N5-H13 62°; C3-C4-C6-C7 57°; C4-C6-C7-C8 -163° | 0.00 |
| 2 | C2-C3-C4-N5 61°; C3-C4-N5-H13 179°; C3-C4-C6-C7 63°; C4-C6-C7-C8 -163° | 0.25 |
| 3 | C2-C3-C4-N5 176°; C3-C4-N5-H13 -69°; C3-C4-C6-C7 176°; C4-C6-C7-C8 90° | 0.31 |
| 4 | C2-C3-C4-N5 -63°; C3-C4-N5-H13 63°; C3-C4-C6-C7 55°; C4-C6-C7-C8 75° | 0.52 |
| 5 | C2-C3-C4-N5 -67°; C3-C4-N5-H13 68°; C3-C4-C6-C7 57°; C4-C6-C7-C8 75° | 0.55 |